Calculated conformers (isolated molecules, atoms numbered as in the SMILES, hydrogens last, ±0.004 eV)

**CN(C)[C@H]1CC[C@H]2CCO[C@H]2N1**

conformer: shape | energy above the lowest (eV)
1: C1-N2-C4-C5 74°; N2 on C4 equatorial; C8 on C7 axial; O10 on C11 equatorial | 0.000
2: C1-N2-C4-C5 52°; N2 on C4 equatorial; C8 on C7 axial; O10 on C11 equatorial | 0.127
3: C1-N2-C4-C5 76° | 0.133
4: C1-N2-C4-C5 168°; N2 on C4 equatorial; C8 on C7 axial; O10 on C11 equatorial | 0.146
5: C1-N2-C4-C5 73° | 0.158

**CN(C)[C@H]1CC[C@@H]2CCO[C@H]2N1**

1: C1-N2-C4-C5 73°; N2 on C4 equatorial; C8 on C7 equatorial; O10 on C11 equatorial | 0.000
2: C1-N2-C4-C5 -69°; N2 on C4 equatorial; C8 on C7 equatorial; O10 on C11 equatorial | 0.025
3: C1-N2-C4-C5 -172°; N2 on C4 equatorial; C8 on C7 equatorial; O10 on C11 equatorial | 0.136
4: C1-N2-C4-C5 179° | 0.181
5: C1-N2-C4-C5 70°; N2 on C4 equatorial; C8 on C7 equatorial; O10 on C11 equatorial | 0.197

**CN(C)[C@H]1CC[C@@H]2CCO[C@@H]2N1**

1: C1-N2-C4-C5 76°; N2 on C4 equatorial; C8 on C7 equatorial; O10 on C11 axial | 0.000
2: C1-N2-C4-C5 -65°; N2 on C4 equatorial; C8 on C7 equatorial; O10 on C11 axial | 0.036
3: C1-N2-C4-C5 73° | 0.091
4: C1-N2-C4-C5 170°; N2 on C4 equatorial; C8 on C7 equatorial; O10 on C11 axial | 0.162
5: C1-N2-C4-C5 177° | 0.235

**CCC[N@]1[C@H]2NCC[C@](Br)(C#CS(=O)(=O)Nc3nccnn3)[C@H]21**

1: C1-C2-C3-N4 -178°; C2-C3-N4-C5 153°; C12-S13-N16-C17 -44°; S13-N16-C17-N18 -34° | 0.000
2: C1-C2-C3-N4 178°; C2-C3-N4-C5 155°; C12-S13-N16-C17 -54°; S13-N16-C17-N18 174° | 0.002
3: C1-C2-C3-N4 62°; C2-C3-N4-C5 -98°; C12-S13-N16-C17 -55°; S13-N16-C17-N18 174° | 0.011
4: C1-C2-C3-N4 -64°; C2-C3-N4-C5 -93°; C12-S13-N16-C17 -61°; S13-N16-C17-N18 -2° | 0.082
5: C1-C2-C3-N4 61°; C2-C3-N4-C5 -99°; C12-S13-N16-C17 -57°; S13-N16-C17-N18 -6° | 0.087

**CCC[N@]1[C@H]2NCC[C@@](Br)(C#CS(=O)(=O)Nc3nccnn3)[C@H]21**

1: C1-C2-C3-N4 -176°; C2-C3-N4-C5 -85°; C12-S13-N16-C17 -54°; S13-N16-C17-N18 -13° | 0.000
2: C1-C2-C3-N4 63°; C2-C3-N4-C5 152°; C12-S13-N16-C17 62°; S13-N16-C17-N18 -180° | 0.009
3: C1-C2-C3-N4 -78°; C2-C3-N4-C5 160°; C12-S13-N16-C17 -47°; S13-N16-C17-N18 161° | 0.029
4: C1-C2-C3-N4 -59°; C2-C3-N4-C5 -79°; C12-S13-N16-C17 -58°; S13-N16-C17-N18 -7° | 0.062
5: C1-C2-C3-N4 62°; C2-C3-N4-C5 -99°; C12-S13-N16-C17 -61°; S13-N16-C17-N18 179° | 0.107

**CCCc1cc(CN)cc2sc(Br)nc12**

1: C1-C2-C3-C4 -177°; C2-C3-C4-C5 -101°; C5-C6-C7-N8 49°; C6-C7-N8-H26 64° | 0.000
2: C1-C2-C3-C4 -63°; C2-C3-C4-C5 104°; C5-C6-C7-N8 -49°; C6-C7-N8-H26 -64° | 0.002
3: C1-C2-C3-C4 179°; C2-C3-C4-C5 102°; C5-C6-C7-N8 -80°; C6-C7-N8-H26 60° | 0.005
4: C1-C2-C3-C4 -63°; C2-C3-C4-C5 105°; C5-C6-C7-N8 -79°; C6-C7-N8-H26 -57° | 0.005
5: C1-C2-C3-C4 63°; C2-C3-C4-C5 -102°; C5-C6-C7-N8 -84°; C6-C7-N8-H26 58° | 0.008